Computed positions (nm), relaxed molecules. Atoms in no particular order

34
C16H16N2
H 0.2388 0.0960 -0.3817
C 0.1552 -0.0687 0.0307
H 0.1324 -0.3782 0.3725
C 0.1568 0.0892 -0.3118
H 0.2610 -0.0592 0.0532
C -0.1305 -0.2372 0.2130
C 0.1073 -0.0052 -0.0772
H -0.3296 0.2520 -0.3020
C -0.0390 0.3025 -0.0644
C -0.0619 -0.3185 0.3037
H 0.2936 0.0871 -0.1376
C -0.1696 0.3376 -0.0338
C -0.1180 0.2269 -0.2752
H 0.0400 0.3178 0.0079
C -0.0108 0.2452 -0.1885
C 0.0784 -0.1526 0.1229
H -0.1180 -0.0926 0.0575
H 0.0025 -0.0147 -0.1035
C 0.1891 0.0801 -0.1646
N -0.2730 0.3202 -0.1167
H -0.2250 -0.3745 0.4106
H 0.1970 0.2900 -0.2311
H -0.0812 -0.4303 0.4718
N -0.1317 -0.4049 0.3886
H -0.1029 0.1835 -0.3731
C 0.0774 -0.3157 0.3034
H -0.2388 -0.2378 0.2123
C -0.0616 -0.1558 0.1248
H -0.1929 0.3816 0.0624
H 0.0726 0.0306 -0.3457
C -0.2455 0.2656 -0.2352
H 0.2539 -0.2328 0.2161
C 0.1457 -0.2337 0.2145
C 0.1284 0.2066 -0.2236

Bonds of each atom but hydrogen, with their lengths:
C2: H5 0.1086, C7 0.1340, C16 0.1464
C4: H1 0.1080, C19 0.1510, H30 0.1080, C34 0.1496
C6: C10 0.1398, H27 0.1083, C28 0.1384
C7: C2 0.1340, H18 0.1085, C19 0.1470
C9: C12 0.1387, H14 0.1082, C15 0.1396
C10: C6 0.1398, N24 0.1398, C26 0.1393
C12: C9 0.1387, N20 0.1337, H29 0.1083
C13: C15 0.1391, H25 0.1081, C31 0.1391
C15: C9 0.1396, C13 0.1391, C34 0.1487
C16: C2 0.1464, C28 0.1400, C33 0.1396
C19: C4 0.1510, C7 0.1470, H11 0.1082, C34 0.1522
N20: C12 0.1337, C31 0.1333
N24: C10 0.1398, H21 0.1006, H23 0.1006
C26: H3 0.1082, C10 0.1393, C33 0.1389
C28: C6 0.1384, C16 0.1400, H17 0.1082
C31: H8 0.1083, C13 0.1391, N20 0.1333
C33: C16 0.1396, C26 0.1389, H32 0.1082
C34: C4 0.1496, C15 0.1487, C19 0.1522, H22 0.1082

Double bond: C2=C7
Aromatic bonds: C6:C10, C6:C28, C9:C12, C9:C15, C10:C26, C12:N20, C13:C15, C13:C31, C16:C28, C16:C33, N20:C31, C26:C33

SMILES: Nc1ccc(/C=C/[C@H]2C[C@H]2c2ccncc2)cc1

Atoms in the order of the SMILES: N24, C10, C6, C28, C16, C2, C7, C19, C4, C34, C15, C13, C31, N20, C12, C9, C33, C26

---

20
C6H8F3NO2
H -0.0432 -0.0485 0.2066
C 0.1227 0.0486 -0.1662
H 0.1974 -0.0306 -0.1656
F -0.2956 -0.0699 0.0006
H 0.1608 -0.1422 0.0729
F -0.2209 0.1057 0.1005
N 0.2400 0.2808 -0.1919
C 0.0470 0.0494 -0.0331
H -0.0666 -0.1235 -0.0886
C -0.2296 -0.0279 0.1096
C 0.1889 0.1773 -0.1859
H -0.0344 0.1218 -0.0385
C -0.0952 -0.0942 0.1225
H 0.0537 0.0307 -0.2486
H 0.1713 0.1672 0.0619
H -0.1137 -0.1988 0.1459
C -0.0082 -0.0894 -0.0030
O 0.0985 -0.1812 0.0107
F -0.3065 -0.0547 0.2154
O 0.1335 0.0797 0.0749

Bonds of each atom but hydrogen, with their lengths:
C2: H3 0.1089, C8 0.1531, C11 0.1461, H14 0.1090
F4: C10 0.1342
F6: C10 0.1342
N7: C11 0.1156
C8: C2 0.1531, H12 0.1091, C17 0.1524, O20 0.1416
C10: F4 0.1342, F6 0.1342, C13 0.1504, F19 0.1335
C11: C2 0.1461, N7 0.1156
C13: H1 0.1089, C10 0.1504, H16 0.1088, C17 0.1528
C17: C8 0.1524, H9 0.1091, C13 0.1528, O18 0.1414
O18: H5 0.0963, C17 0.1414
F19: C10 0.1335
O20: C8 0.1416, H15 0.0962

Triple bond: N7#C11

SMILES: N#CC[C@H](O)[C@@H](O)CC(F)(F)F

Atoms in the order of the SMILES: N7, C11, C2, C8, O20, C17, O18, C13, C10, F6, F4, F19

---

27
C9H13O3PS
H -0.2438 0.3016 0.1167
C 0.0861 -0.0167 -0.0690
H -0.0960 -0.1461 -0.2825
H 0.2332 0.0786 -0.1906
H 0.2507 -0.2666 0.0051
C -0.2691 0.2053 0.1601
O -0.0734 0.2350 0.3273
C 0.1525 -0.2927 -0.0342
H 0.2181 0.2963 -0.0704
H 0.0805 -0.2950 0.0475
C -0.0118 0.1196 0.1028
H -0.1278 -0.2232 -0.1253
H -0.0646 -0.0846 0.0719
C -0.0031 -0.0025 0.0373
O 0.2029 -0.1589 -0.2705
H -0.3056 0.1361 0.0847
H -0.0551 -0.3168 -0.2578
P 0.1066 -0.1721 -0.1595
C 0.0675 0.2279 0.0656
H 0.1580 -0.3910 -0.0805
H -0.3425 0.2174 0.2396
H 0.0607 0.3205 0.1208
S -0.1255 0.1368 0.2368
C 0.1647 0.0917 -0.1078
C 0.1557 0.2133 -0.0407
O -0.1592 0.0052 0.2826
C -0.0596 -0.2188 -0.2102

Bonds of each atom but hydrogen, with their lengths:
C2: C14 0.1395, P18 0.1810, C24 0.1394
C6: H1 0.1086, H16 0.1087, H21 0.1089, S23 0.1766
O7: S23 0.1433
C8: H5 0.1089, H10 0.1089, P18 0.1799, H20 0.1088
C11: C14 0.1388, C19 0.1393, S23 0.1766
C14: C2 0.1395, C11 0.1388, H13 0.1083
O15: P18 0.1475
P18: C2 0.1810, C8 0.1799, O15 0.1475, C27 0.1799
C19: C11 0.1393, H22 0.1080, C25 0.1389
S23: C6 0.1766, O7 0.1433, C11 0.1766, O26 0.1434
C24: C2 0.1394, H4 0.1083, C25 0.1392
C25: H9 0.1080, C19 0.1389, C24 0.1392
O26: S23 0.1434
C27: H3 0.1088, H12 0.1090, H17 0.1090, P18 0.1799

Double bonds: O7=S23, O15=P18, S23=O26
Aromatic bonds: C2:C14, C2:C24, C11:C14, C11:C19, C19:C25, C24:C25

SMILES: CP(C)(=O)c1cccc(S(C)(=O)=O)c1

Atoms in the order of the SMILES: C27, P18, C8, O15, C2, C24, C25, C19, C11, S23, C6, O26, O7, C14